## Conformers (calculated, gas phase, atoms numbered as in the SMILES, hydrogens last, machine-learned potential, ±0.4 kJ/mol)

### CC#C[C@@](N)(O)Cc1ccncc1

conformer: shape | relative energy (kJ/mol)
1: C3-C4-N5-H17 56°; C3-C4-O6-H19 52°; C3-C4-C7-C8 -63°; C4-C7-C8-C9 91° | 0.00
2: C3-C4-N5-H17 56°; C3-C4-O6-H19 53°; C3-C4-C7-C8 -64°; C4-C7-C8-C9 92° | 0.24
3: C3-C4-N5-H17 52°; C3-C4-O6-H19 -50°; C3-C4-C7-C8 176°; C4-C7-C8-C9 -97° | 1.67
4: C3-C4-N5-H17 -69°; C3-C4-O6-H19 -163°; C3-C4-C7-C8 64°; C4-C7-C8-C9 -85° | 3.10
5: C3-C4-N5-H17 -169°; C3-C4-O6-H19 -68°; C3-C4-C7-C8 62°; C4-C7-C8-C9 91° | 3.20

### CC#CC[C@@](N)(O)C1CCC1

1: C3-C4-C5-N6 -64°; C4-C5-N6-H17 57°; C4-C5-O7-H19 -50°; C4-C5-C8-C9 -173° | 0.00
2: C3-C4-C5-N6 -64°; C4-C5-N6-H17 168°; C4-C5-O7-H19 -54°; C4-C5-C8-C9 169° | 2.40
3: C3-C4-C5-N6 62°; C4-C5-N6-H17 -166°; C4-C5-O7-H19 -83°; C4-C5-C8-C9 -175° | 3.56
4: C3-C4-C5-N6 60°; C4-C5-N6-H17 -70°; C4-C5-O7-H19 -165°; C4-C5-C8-C9 -168° | 5.50
5: C3-C4-C5-N6 -48°; C4-C5-N6-H17 -79°; C4-C5-O7-H19 -154°; C4-C5-C8-C9 -168° | 9.18

### CC#CC[C@@](N)(O)[C@H]1CO1

1: C3-C4-C5-N6 -59°; C4-C5-N6-H16 172°; C4-C5-O7-H18 73°; C4-C5-C8-C9 -151°; hydrogen bond O7-H···O10 2.22 Å | 0.00
2: C3-C4-C5-N6 -66°; C4-C5-N6-H16 179°; C4-C5-O7-H18 -53°; C4-C5-C8-C9 85° | 0.34
3: C3-C4-C5-N6 180°; C4-C5-N6-H16 176°; C4-C5-O7-H18 70°; C4-C5-C8-C9 -158° | 0.37
4: C3-C4-C5-N6 60°; C4-C5-N6-H16 172°; C4-C5-O7-H18 79°; C4-C5-C8-C9 -153°; hydrogen bond O7-H···O10 2.15 Å | 2.59
5: C3-C4-C5-N6 -176°; C4-C5-N6-H16 -174°; C4-C5-O7-H18 48°; C4-C5-C8-C9 86° | 2.69

### CC#CC[C@@](N)(O)CC(C)=O

1: C3-C4-C5-N6 63°; C4-C5-N6-H17 174°; C4-C5-O7-H19 179°; C4-C5-C8-C9 -176°; C5-C8-C9-C10 -170°; hydrogen bond O7-H···O11 2.09 Å | 0.00
2: C3-C4-C5-N6 56°; C4-C5-N6-H17 72°; C4-C5-O7-H19 160°; C4-C5-C8-C9 -178°; C5-C8-C9-C10 -121°; hydrogen bond O7-H···O11 1.93 Å | 0.13
3: C3-C4-C5-N6 64°; C4-C5-N6-H17 -41°; C4-C5-O7-H19 -87°; C4-C5-C8-C9 -175°; C5-C8-C9-C10 107°; hydrogen bond N6-H···O11 2.18 Å | 0.56
4: C3-C4-C5-N6 174°; C4-C5-N6-H17 56°; C4-C5-O7-H19 90°; C4-C5-C8-C9 -75°; C5-C8-C9-C10 139°; hydrogen bond O7-H···O11 1.88 Å | 1.51
5: C3-C4-C5-N6 -57°; C4-C5-N6-H17 55°; C4-C5-O7-H19 66°; C4-C5-C8-C9 -66°; C5-C8-C9-C10 167°; hydrogen bond O7-H···O11 2.01 Å | 2.07

### CC#CC[C@@](N)(O)COC

1: C3-C4-C5-N6 -58°; C4-C5-N6-H16 52°; C4-C5-O7-H18 77°; C4-C5-C8-O9 -68°; C5-C8-O9-C10 -177°; hydrogen bond O7-H···O9 2.17 Å | 0.00
2: C3-C4-C5-N6 176°; C4-C5-N6-H16 -174°; C4-C5-O7-H18 165°; C4-C5-C8-O9 -177°; C5-C8-O9-C10 177°; hydrogen bond O7-H···O9 2.23 Å | 1.31
3: C3-C4-C5-N6 -49°; C4-C5-N6-H16 -80°; C4-C5-O7-H18 -153°; C4-C5-C8-O9 66°; C5-C8-O9-C10 179° | 1.56
4: C3-C4-C5-N6 61°; C4-C5-N6-H16 50°; C4-C5-O7-H18 81°; C4-C5-C8-O9 -68°; C5-C8-O9-C10 -179°; hydrogen bond O7-H···O9 2.13 Å | 1.65
5: C3-C4-C5-N6 -67°; C4-C5-N6-H16 178°; C4-C5-O7-H18 -56°; C4-C5-C8-O9 62°; C5-C8-O9-C10 179° | 5.91

### CC#CC[C@@](N)(O)F

1: C3-C4-C5-N6 -174°; C4-C5-N6-H14 -67°; C4-C5-O7-H16 49° | 0.00
2: C3-C4-C5-N6 -53°; C4-C5-N6-H14 49°; C4-C5-O7-H16 -166° | 2.46
3: C3-C4-C5-N6 53°; C4-C5-N6-H14 -62°; C4-C5-O7-H16 -172° | 3.10
4: C3-C4-C5-N6 56°; C4-C5-N6-H14 -167°; C4-C5-O7-H16 -99° | 4.82
5: C3-C4-C5-N6 -69°; C4-C5-N6-H14 180°; C4-C5-O7-H16 -57° | 7.09